Computed isomers of C5H10OSi (isolated molecules, 298.15 K, ±0.014 eV)

isomer: ΔH relative to the lowest isomer listed (eV)
- C#CC[C@@H](O)C[SiH3]: 1.116
- O=C([SiH3])CC1CC1: 0.768
- C=C(C)CC(=O)[SiH3]: 0.322
- C=CCC(=O)C[SiH3]: 0.000